Reaction energies, calculated (gas phase, 298.15 K, machine-learned potential, ±0.7 kcal/mol):

reaction                                                                                                     type                                                            heat of reaction (kcal/mol)  ΔG (kcal/mol)
COC(=O)CCC(C)C(C)CCl + hydrogen chloride (Cl) -> COC(=O)CCC(C)C(C)C + chlorine (ClCl)                        reverse of the chlorination of a saturated carbon               29.1                         28.0
ethane (CC) + CCC(C)CCC(=O)OC -> COC(=O)CCC(C)C(C)C + methane (C)                                            reverse of the exchange of groups with methane                  -3.2                         -1.8
Cc1cc([N+](=O)[O-])c(CN)nn1 + water (O) -> Cc1ccc(CN)nn1 + nitric acid (O[N+](=O)[O-])                       reverse of the nitration of the aromatic ring with nitric acid  24.8                         23.1
Cc1cc(Cl)c(CN)nn1 + hydrogen chloride (Cl) -> Cc1ccc(CN)nn1 + chlorine (ClCl)                                reverse of the chlorination of the aromatic ring                28.8                         28.4
CSC1CC(C(O)O)OC1=O -> CSC1CC(C=O)OC1=O + water (O)                                                           reverse of the hydration of the carbonyl group                  10.2                         -1.5
CSC1CC(C=NO)OC1=O + water (O) -> CSC1CC(C=O)OC1=O + hydroxylamine (NO)                                       reverse of the oxime formation                                  13.8                         12.4
O=[N+]([O-])CNS(=O)(=O)c1ccccc1 + carbon dioxide (O=C=O) -> O=C(O)c1cccc(S(=O)(=O)NC[N+](=O)[O-])c1          reverse of the loss of carbon dioxide                           5.1                          16.2
NCNS(=O)(=O)c1cccc(C(=O)O)c1 + 2 water (O) -> O=C(O)c1cccc(S(=O)(=O)NC[N+](=O)[O-])c1 + 3 hydrogen ([H][H])  reverse of the reduction of the nitro group with hydrogen       105.2                        102.6